## Bond strengths, calculated (gas phase, 298.15 K, ±0.5 kcal/mol)

### C#CCC=NCC(=C)C

bond	radicals formed	bond dissociation enthalpy (kcal/mol)
C-N	C#CCC=[N] + [CH2]C(=C)C	62.7
C-H	C#CCC=N[CH]C(=C)C + hydrogen atom ([H])	77.1
C-C	C#C[CH2] + [CH]=NCC(=C)C	78.4
C-H	C#C[CH]C=NCC(=C)C + hydrogen atom ([H])	80.7
C-C	C#CCC=N[CH2] + C=[C]C	87.1
C-H	C#CCC=NCC([CH2])=C + hydrogen atom ([H])	89.3
C-H	C#CC[C]=NCC(=C)C + hydrogen atom ([H])	98.6
C-C	C#CCC=NC[C]=C + methyl radical ([CH3])	100.7
C-H	[CH]=C(C)CN=CCC#C + hydrogen atom ([H])	112.1
C-C	[C]#C + [CH2]C=NCC(=C)C	113.0
C-H	[C]#CCC=NCC(=C)C + hydrogen atom ([H])	133.4

### N#CCOC(=O)CCN

bond	radicals formed	bond dissociation enthalpy (kcal/mol)
C-O	[CH2]C#N + NCCC([O])=O	77.3
C-C	[CH2]C(=O)OCC#N + [CH2]N	80.4
C-N	[CH2]CC(=O)OCC#N + amino radical ([NH2])	87.2
C-H	N#C[CH]OC(=O)CCN + hydrogen atom ([H])	90.6
C-H	N#CCOC(=O)C[CH]N + hydrogen atom ([H])	92.4
C-H	N#CCOC(=O)[CH]CN + hydrogen atom ([H])	95.3
C-C	N#CCO[C]=O + [CH2]CN	97.7
C-O	N#CC[O] + NCC[C]=O	101.0
N-H	N#CCOC(=O)CC[NH] + hydrogen atom ([H])	101.2
C-C	[C]#N + [CH2]OC(=O)CCN	114.4